## Effects of one substituent (calculated, isolated molecules, 298.15 K, ±0.8 kcal/mol)

### Bond dissociation enthalpy

{"substituent": "dihydroxyboryl", "molecule": "Nc1ccc(CC(N)(O)B(O)O)cc1", "product": "Nc1ccc(C[C](O)B(O)O)cc1 + [NH2]", "bond_dissociation_enthalpy_kcal_per_mol": 75.8}
{"substituent": "4-methylphenyl", "molecule": "Cc1ccc(C(N)(O)Cc2ccc(N)cc2)cc1", "product": "Cc1ccc([C](O)Cc2ccc(N)cc2)cc1 + [NH2]", "bond_dissociation_enthalpy_kcal_per_mol": 78.2}
{"substituent": "silyl", "molecule": "Nc1ccc(CC(N)(O)[SiH3])cc1", "product": "Nc1ccc(C[C](O)[SiH3])cc1 + [NH2]", "bond_dissociation_enthalpy_kcal_per_mol": 81.7}
{"substituent": "H", "molecule": "Nc1ccc(CC(N)O)cc1", "product": "Nc1ccc(C[CH]O)cc1 + [NH2]", "bond_dissociation_enthalpy_kcal_per_mol": 89.3}
{"substituent": "bromo", "molecule": "Nc1ccc(CC(N)(O)Br)cc1", "product": "Nc1ccc(C[C](O)Br)cc1 + [NH2]", "bond_dissociation_enthalpy_kcal_per_mol": 91.7}

### Loss of water

{"substituent": "4-chlorophenyl", "molecule": "CP(C)C(O)(C#N)Cc1ccc(Cl)cc1", "product": "CP(C)C(C#N)=Cc1ccc(Cl)cc1 + O", "reaction_enthalpy_kcal_per_mol": 2.8}
{"substituent": "4-(trifluoromethyl)phenyl", "molecule": "CP(C)C(O)(C#N)Cc1ccc(C(F)(F)F)cc1", "product": "CP(C)C(C#N)=Cc1ccc(C(F)(F)F)cc1 + O", "reaction_enthalpy_kcal_per_mol": 3.2}
{"substituent": "silyl", "molecule": "CP(C)C(O)(C#N)C[SiH3]", "product": "CP(C)C(C#N)=C[SiH3] + O", "reaction_enthalpy_kcal_per_mol": 4.8}
{"substituent": "cyanomethyl", "molecule": "CP(C)C(O)(C#N)CCC#N", "product": "CP(C)C(C#N)=CCC#N + O", "reaction_enthalpy_kcal_per_mol": 5.5}
{"substituent": "carbamoyl", "molecule": "CP(C)C(O)(C#N)CC(N)=O", "product": "CP(C)C(C#N)=CC(N)=O + O", "reaction_enthalpy_kcal_per_mol": 9.6}